**Isomers (calculated, gas phase, 298.15 K)**

C14H23NO3 (±0.3 kcal/mol):

isomer: enthalpy above the lowest of these (kcal/mol)
O=C(O[C@@H]1CCCCO1)N1CCC[C@H]2CCC[C@@H]21: 3.8
O=C(O[C@@H]1CCCCO1)N1CCC[C@@H]2CCC[C@H]21: 3.5
O=C(O[C@@H]1CCCCO1)N1CCC[C@@H]2CCC[C@@H]21: 0.5
O=C(O[C@@H]1CCCCO1)N1CCC[C@H]2CCC[C@H]21: 0.0

C15H26FNO6 (±0.3 kcal/mol):

CCOCOC(=O)[C@@]1(C=O)C[C@@H](OC)[C@@H](OC)[C@H](F)[C@H]1N(C)C: 4.8
CCOCOC(=O)[C@@]1(C=O)C[C@@H](OC)[C@H](OC)[C@H](F)[C@H]1N(C)C: 0.5
CCOCOC(=O)[C@@]1(C=O)C[C@@H](OC)[C@H](OC)[C@H](F)[C@@H]1N(C)C: 0.3
CCOCOC(=O)[C@@]1(C=O)C[C@@H](OC)[C@H](OC)[C@@H](F)[C@@H]1N(C)C: 0.0

C17H32NP (±0.3 kcal/mol):

CP(C)[C@@H]1[C@@H]2CCC[C@H]2CC[C@H]1NC1CCCCC1: 7.9
CP(C)[C@@H]1[C@@H]2CCC[C@H]2CC[C@@H]1NC1CCCCC1: 3.5
CP(C)[C@@H]1[C@@H]2CCC[C@@H]2CC[C@H]1NC1CCCCC1: 0.2
CP(C)[C@@H]1[C@@H]2CCC[C@@H]2CC[C@@H]1NC1CCCCC1: 0.0

C8H10O3S (±0.2 kcal/mol):

C=C/C=C(/C=C)C(=O)S(C)(=O)=O: 2.8
C=C/C=C(\C=C)C(=O)S(C)(=O)=O: 0.0

C9H10ClNO3 (±0.6 kcal/mol):

O=[N+]([O-])c1ccc(COCCCl)cc1: 84.6
O=C(O)[C@@H](NCCl)Oc1ccccc1: 13.1
COc1ccc(N[C@@H](Cl)C(=O)O)cc1: 12.8
COc1ccc(N(CCl)C(=O)O)cc1: 7.4
O=C(O)N(CCO)c1ccc(Cl)cc1: 0.0

C13H16N4O4S2 (±1 kcal/mol):

C#C[C@@H]1O[C@](NC(=O)c2csnn2)(S(C)(=O)=O)C[C@@H]2CCN[C@@H]21: 59.4
Cc1c[nH]c(S)c1[C@@H](CC(=O)c1cnccn1)[C@H](O)S(N)(=O)=O: 0.0

C8H6N2 (±0.2 kcal/mol):

N#C/C=C/C=C\C=C\C#N: 3.0
N#C/C=C/C=C/C=C/C#N: 1.1
N#C\C=C/C=C/C=C/C#N: 0.7
N#C\C=C/C=C/C=C\C#N: 0.0

C6H12O5S (±0.2 kcal/mol):

CS(=O)(=O)O[C@@H]1C[C@@H](CO)CO1: 0.1
CS(=O)(=O)O[C@@H]1C[C@H](CO)CO1: 0.0